## Calculated proton affinities (gas phase, 298.15 K)

### N=CCC1CO1 (±0.4 kcal/mol)

| ion formed | atom | proton affinity (kcal/mol) |
| --- | --- | --- |
| [NH2+]=CCC1CO1 | N | 221.5 |
| N=CCC1C[OH+]1 | O | 194.8 |

### COCSCCCl (±0.4 kcal/mol)

| ion formed | atom | proton affinity (kcal/mol) |
| --- | --- | --- |
| C[OH+]CSCCCl | O | 200.8 |
| COC[SH+]CCCl | S | 198.4 |

### COCCC(=O)C(=O)O (±0.5 kcal/mol)

| ion formed | atom | proton affinity (kcal/mol) |
| --- | --- | --- |
| C[OH+]CCC(=O)C(=O)O | O | 203.7 |

### CC(=O)c1cc(Cc2ccccc2)no1 (±0.6 kcal/mol)

| ion formed | atom | proton affinity (kcal/mol) |
| --- | --- | --- |
| CC(=O)c1cc(Cc2ccccc2)[nH+]o1 | N | 210.3 |
| CC(=[OH+])c1cc(Cc2ccccc2)no1 | O | 198.7 |

### CP(C)n1nccc1Cl (±0.5 kcal/mol)

| ion formed | atom | proton affinity (kcal/mol) |
| --- | --- | --- |
| CP(C)n1[nH+]ccc1Cl | N | 219.3 |
| C[PH+](C)n1nccc1Cl | P | 216.9 |

### CC#CC1C(=O)NC(=O)C1c1ccc(N)cc1 (±0.6 kcal/mol)

| ion formed | atom | proton affinity (kcal/mol) |
| --- | --- | --- |
| CC#CC1C(=O)NC(=O)C1c1ccc([NH3+])cc1 | N | 209.2 |
| CC#CC1C(=O)NC(=[OH+])C1c1ccc(N)cc1 | O | 207.6 |
| CC#CC1C(=[OH+])NC(=O)C1c1ccc(N)cc1 | O | 205.9 |

### O=C(OC1CCOCC1)c1cc(CSC2CCCCCCC2)no1 (±0.8 kcal/mol)

| ion formed | atom | proton affinity (kcal/mol) |
| --- | --- | --- |
| O=C(OC1CCOCC1)c1cc(CSC2CCCCCCC2)[nH+]o1 | N | 208.4 |
| O=C(OC1CCOCC1)c1cc(C[SH+]C2CCCCCCC2)no1 | S | 204.1 |
| [OH+]=C(OC1CCOCC1)c1cc(CSC2CCCCCCC2)no1 | O | 200.5 |
| O=C(OC1CC[OH+]CC1)c1cc(CSC2CCCCCCC2)no1 | O | 194.1 |

### NC(O)Cc1ccco1 (±0.5 kcal/mol)

| ion formed | atom | proton affinity (kcal/mol) |
| --- | --- | --- |
| [NH3+]C(O)Cc1ccco1 | N | 219.1 |

### ON=CS (±0.4 kcal/mol)

| ion formed | atom | proton affinity (kcal/mol) |
| --- | --- | --- |
| O[NH+]=CS | N | 199.5 |
| [OH2+]N=CS | O | 174.5 |
| ON=C[SH2+] | S | 174.3 |

### Sc1cc(Br)c(Br)o1 (±0.5 kcal/mol)

| ion formed | atom | proton affinity (kcal/mol) |
| --- | --- | --- |
| [SH2+]c1cc(Br)c(Br)o1 | S | 177.8 |

### COC(=O)CCCOC(C)=O (±0.5 kcal/mol)

| ion formed | atom | proton affinity (kcal/mol) |
| --- | --- | --- |
| COC(=[OH+])CCCOC(C)=O | O | 210.3 |
| COC(=O)CCCOC(C)=[OH+] | O | 207.2 |

### C#CC1CC(S(C)(=O)=O)C(=O)O1 (±0.5 kcal/mol)

| ion formed | atom | proton affinity (kcal/mol) |
| --- | --- | --- |
| C#CC1CC(S(C)(=O)=O)C(=[OH+])O1 | O | 198.3 |
| C#CC1CC(S(C)(=O)=[OH+])C(=O)O1 | O | 195.7 |
| C#CC1CC(S(C)(=O)=O)C(=O)[OH+]1 | O | 176.7 |